# Calculated bond lengths and angles (isolated molecules, atoms numbered as in the SMILES, hydrogens last)

## C#CCCO[C@H]1C[C@H](NC)[C@@H]2N[C@H](N)[C@@H](C)[C@H]2O1

bond,length (Å)
C1#C2,1.205
C2-C3,1.460
C3-C4,1.519
C4-O5,1.416
O5-C6,1.407
C6-C7,1.518
C7-C8,1.541
C8-N9,1.459
N9-C10,1.457
C8-C11,1.526
C11-N12,1.461
N12-C13,1.473
C13-N14,1.451
C13-C15,1.559
C15-C16,1.521
C15-C17,1.532
C17-O18,1.421
O18-C6,1.413
C17-C11,1.521

angle,value (degrees)
C1-C2-C3,178.2
C2-C3-C4,111.3
C3-C4-O5,107.1
C4-O5-C6,112.8
O5-C6-C7,107.3
O5-C6-O18,111.4
C7-C6-O18,113.0
C6-C7-C8,112.8
C7-C8-N9,109.8
C7-C8-C11,107.5
N9-C8-C11,110.1
C8-N9-C10,112.7
C8-C11-N12,117.2
C8-C11-C17,111.4

## C#CCCO[C@H]1C[C@H](NC)[C@@H]2N[C@@H](N)[C@H](C)[C@@H]2O1

bond,length (Å)
C1#C2,1.205
C2-C3,1.460
C3-C4,1.518
C4-O5,1.417
O5-C6,1.403
C6-C7,1.515
C7-C8,1.522
C8-N9,1.456
N9-C10,1.456
C8-C11,1.530
C11-N12,1.470
N12-C13,1.486
C13-N14,1.448
C13-C15,1.539
C15-C16,1.516
C15-C17,1.519
C17-O18,1.427
O18-C6,1.409
C17-C11,1.527

angle,value (degrees)
C1-C2-C3,178.2
C2-C3-C4,111.3
C3-C4-O5,107.0
C4-O5-C6,112.9
O5-C6-C7,107.6
O5-C6-O18,111.8
C7-C6-O18,111.8
C6-C7-C8,111.3
C7-C8-N9,109.4
C7-C8-C11,110.3
N9-C8-C11,115.3
C8-N9-C10,113.4
C8-C11-N12,113.6
C8-C11-C17,113.4

## C#CCCOC1CCC1

bond,length (Å)
C1#C2,1.205
C2-C3,1.460
C3-C4,1.519
C4-O5,1.410
O5-C6,1.402
C6-C7,1.529
C7-C8,1.546
C8-C9,1.547
C9-C6,1.544

angle,value (degrees)
C1-C2-C3,178.1
C2-C3-C4,111.4
C3-C4-O5,107.5
C4-O5-C6,111.9
O5-C6-C7,115.0
O5-C6-C9,119.1
C7-C6-C9,89.0
C6-C7-C8,87.7
C7-C8-C9,88.3
C8-C9-C6,87.2